## Calculated conformers (isolated molecules, atoms numbered as in the SMILES, hydrogens last, from a machine-learned potential, ±0.4 kJ/mol)

### COC(=O)[C@]12C[C@@H](O)[C@H](C(=O)O)[C@H](S(N)(=O)=O)[C@H]1C[C@@H](Cl)C[C@H]2N

conformer: shape | ΔE (kJ/mol)
- 1: C1-O2-C3-O4 -7°; O2-C3-C5-C6 -13°; C6-C7-O8-H31 -88°; C7-C9-C10-O11 -38°; C9-C10-O12-H33 179°; C3 on C5 axial; C23 on C5 equatorial; O8 on C7 equatorial; C10 on C9 equatorial; S14 on C13 axial; C19 on C18 axial; C3 on C5 equatorial; C6 on C5 axial; C13 on C18 equatorial; Cl21 on C20 equatorial; N24 on C23 equatorial; hydrogen bond N15-H···O11 2.30 Å | 0.00
- 2: C1-O2-C3-O4 -7°; O2-C3-C5-C6 -18°; C6-C7-O8-H31 176°; C7-C9-C10-O11 26°; C9-C10-O12-H33 41°; C3 on C5 axial; C23 on C5 equatorial; O8 on C7 equatorial; C10 on C9 equatorial; S14 on C13 axial; C19 on C18 axial; C3 on C5 equatorial; C6 on C5 axial; C13 on C18 equatorial; Cl21 on C20 equatorial; N24 on C23 equatorial; hydrogen bond O8-H···O11 1.87 Å; hydrogen bond O12-H···O17 1.78 Å; hydrogen bond N15-H···O4 1.99 Å | 1.26
- 3: C1-O2-C3-O4 -6°; O2-C3-C5-C6 -14°; C6-C7-O8-H31 -164°; C7-C9-C10-O11 156°; C9-C10-O12-H33 178°; C3 on C5 axial; C23 on C5 equatorial; O8 on C7 equatorial; C10 on C9 equatorial; S14 on C13 axial; C19 on C18 axial; C3 on C5 equatorial; C6 on C5 axial; C13 on C18 equatorial; Cl21 on C20 equatorial; N24 on C23 equatorial | 2.90
- 4: C1-O2-C3-O4 -1°; O2-C3-C5-C6 -23°; C6-C7-O8-H31 -167°; C7-C9-C10-O11 153°; C9-C10-O12-H33 -177°; C3 on C5 axial; C23 on C5 equatorial; O8 on C7 equatorial; C10 on C9 equatorial; S14 on C13 axial; C19 on C18 axial; C3 on C5 equatorial; C6 on C5 axial; C13 on C18 equatorial; Cl21 on C20 equatorial; N24 on C23 equatorial; hydrogen bond N15-H···O4 2.29 Å | 8.43
- 5: C1-O2-C3-O4 -6°; O2-C3-C5-C6 -22°; C6-C7-O8-H31 -166°; C7-C9-C10-O11 162°; C9-C10-O12-H33 -176°; hydrogen bond N15-H···O4 2.19 Å | 14.65

### COC(=O)[C@]12C[C@@H](O)[C@@H](C(=O)O)[C@H](S(N)(=O)=O)[C@@H]1C[C@H](Cl)C[C@H]2N

- 1: C1-O2-C3-O4 4°; O2-C3-C5-C6 167°; C6-C7-O8-H31 169°; C7-C9-C10-O11 71°; C9-C10-O12-H33 175°; hydrogen bond O8-H···O11 2.15 Å | 0.00
- 2: C1-O2-C3-O4 -4°; O2-C3-C5-C6 53°; C6-C7-O8-H31 -178°; C7-C9-C10-O11 20°; C9-C10-O12-H33 1°; hydrogen bond O8-H···O11 1.97 Å; hydrogen bond O12-H···O17 1.77 Å | 0.63
- 3: C1-O2-C3-O4 4°; O2-C3-C5-C6 162°; C6-C7-O8-H31 -60°; C7-C9-C10-O11 138°; C9-C10-O12-H33 8°; hydrogen bond O12-H···O8 1.72 Å | 2.39
- 4: C1-O2-C3-O4 3°; O2-C3-C5-C6 -165°; C6-C7-O8-H31 168°; C7-C9-C10-O11 72°; C9-C10-O12-H33 178°; hydrogen bond O8-H···O11 2.10 Å | 6.95
- 5: C1-O2-C3-O4 -3°; O2-C3-C5-C6 151°; C6-C7-O8-H31 -62°; C7-C9-C10-O11 -113°; C9-C10-O12-H33 180°; C3 on C5 axial; C23 on C5 equatorial; O8 on C7 equatorial; C10 on C9 axial; S14 on C13 axial; C19 on C18 equatorial; C3 on C5 axial; C6 on C5 equatorial; C13 on C18 equatorial; Cl21 on C20 equatorial; N24 on C23 axial | 13.36

### COC(=O)[C@]12C[C@H](SC)N[C@@]1(C)O2

- 1: C1-O2-C3-O4 0°; O2-C3-C5-C6 -159°; C6-C7-S8-C9 -61° | 0.00
- 2: C1-O2-C3-O4 -1°; O2-C3-C5-C6 14°; C6-C7-S8-C9 78° | 7.59
- 3: C1-O2-C3-O4 0°; O2-C3-C5-C6 -162°; C6-C7-S8-C9 175° | 7.89
- 4: C1-O2-C3-O4 -1°; O2-C3-C5-C6 16°; C6-C7-S8-C9 167° | 8.06